**Br2 inside fullerenes (errors not measured), calculated**

cage,energy of entering the empty cage (eV)
C60,2.57
C70,-0.58
C80 (isomer 2),-0.95
C80 (isomer 4),-0.79

---

**Guests in C60 (errors not measured)**

- Ar: energy of entering the empty cage -0.47 eV
- Br2: energy of entering the empty cage 2.57 eV
- C2H2: energy of entering the empty cage 0.04 eV
- CH4: energy of entering the empty cage -0.43 eV
- CO: energy of entering the empty cage -0.39 eV
- CO2: energy of entering the empty cage 0.47 eV
- Cl2: energy of entering the empty cage 0.71 eV
- H2: energy of entering the empty cage -0.25 eV
- H2O: energy of entering the empty cage -0.52 eV
- H2S: energy of entering the empty cage -0.55 eV
- HCN: energy of entering the empty cage -0.45 eV
- HCl: energy of entering the empty cage -0.61 eV
- HF: energy of entering the empty cage -0.39 eV
- He: energy of entering the empty cage -0.09 eV
- N2: energy of entering the empty cage -0.39 eV
- NH3: energy of entering the empty cage -0.55 eV
- Ne: energy of entering the empty cage -0.17 eV
- SO2: energy of entering the empty cage 0.77 eV

---

**HCN inside fullerenes (errors not measured)**

| cage | energy of entering the empty cage (eV) |
| --- | --- |
| C60 | -0.45 |
| C70 | -0.72 |
| C80 (isomer 2) | -0.65 |
| C80 (isomer 4) | -0.65 |